# Vibrations, computed (gas phase, harmonic)

## C#C/C=C\[C@@H](C=O)CF, C7H7FO

Vibrational wavenumbers, cm⁻¹: 30, 85, 105, 108, 175, 220, 289, 319, 356, 513, 557, 626, 632, 662, 760, 765, 819, 927, 934, 985, 996, 1077, 1126, 1146, 1232, 1257, 1304, 1324, 1404, 1425, 1433, 1508, 1658, 1782, 2155, 2949, 3018, 3076, 3138, 3182, 3202, 3458
Zero-point energy: 3.268 eV
Entropy at 298.15 K (vibrations below 60 cm^-1 counted as 60): 404.9 J/(mol K)
Rotational constants (GHz): 2.694, 1.001, 0.824

## CN(C)C(F)(F)c1ccccc1C[Si](C)(C)C, C13H21F2NSi

Vibrational wavenumbers, cm⁻¹: 19, 42, 58, 75, 80, 100, 147, 152, 163, 171, 190, 194, 202, 209, 212, 224, 236, 263, 267, 292, 327, 358, 365, 417, 438, 482, 519, 557, 577, 608, 611, 656, 675, 681, 689, 703, 709, 721, 754, 778, 793, 816, 837, 864, 873, 880, 897, 944, 977, 1003, 1012, 1050, 1077, 1084, 1097, 1124, 1143, 1170, 1179, 1188, 1196, 1227, 1244, 1285, 1288, 1295, 1313, 1324, 1330, 1366, 1445, 1457, 1459, 1462, 1466, 1471, 1475, 1477, 1479, 1486, 1497, 1510, 1512, 1526, 1531, 1623, 1653, 2995, 3014, 3024, 3025, 3027, 3029, 3099, 3104, 3106, 3107, 3108, 3110, 3112, 3119, 3128, 3148, 3162, 3175, 3190, 3204, 3224
Zero-point energy: 8.588 eV
Entropy at 298.15 K (vibrations below 60 cm^-1 counted as 60): 600.8 J/(mol K)
Rotational constants (GHz): 0.549, 0.352, 0.264

## c1ccc(-c2cc(C3CC3)n[nH]2)cc1, C12H12N2

Vibrational wavenumbers, cm⁻¹: 23, 46, 81, 95, 171, 191, 267, 295, 386, 409, 429, 466, 512, 539, 626, 646, 693, 705, 707, 720, 773, 799, 808, 832, 857, 910, 927, 930, 982, 988, 1001, 1006, 1017, 1050, 1056, 1082, 1085, 1093, 1101, 1130, 1174, 1185, 1201, 1211, 1212, 1231, 1298, 1317, 1352, 1366, 1433, 1464, 1466, 1496, 1505, 1526, 1550, 1611, 1631, 1662, 3146, 3150, 3175, 3184, 3184, 3192, 3200, 3210, 3238, 3251, 3260, 3679
Zero-point energy: 5.839 eV
Entropy at 298.15 K (vibrations below 60 cm^-1 counted as 60): 446.3 J/(mol K)
Rotational constants (GHz): 2.811, 0.303, 0.282

## CN(C[S@@](C)=O)C(=O)CCc1ccccc1, C12H17NO2S

Vibrational wavenumbers, cm⁻¹: 26, 35, 58, 62, 82, 108, 145, 156, 182, 184, 224, 247, 267, 272, 337, 356, 370, 409, 411, 436, 497, 523, 575, 591, 628, 634, 666, 708, 711, 757, 768, 783, 860, 887, 916, 952, 954, 967, 980, 988, 1005, 1016, 1020, 1048, 1053, 1100, 1102, 1138, 1150, 1171, 1188, 1200, 1219, 1236, 1244, 1308, 1323, 1331, 1335, 1356, 1367, 1381, 1436, 1439, 1447, 1468, 1469, 1482, 1488, 1494, 1501, 1526, 1533, 1632, 1653, 1714, 3042, 3045, 3050, 3056, 3065, 3108, 3122, 3125, 3143, 3150, 3159, 3161, 3162, 3179, 3189, 3197, 3206
Zero-point energy: 7.467 eV
Entropy at 298.15 K (vibrations below 60 cm^-1 counted as 60): 542.8 J/(mol K)
Rotational constants (GHz): 0.674, 0.376, 0.306